# Calculated electron affinities of radicals (gas phase, 298.15 K, ±2 kJ/mol)

radical: anion | electron affinity (kJ/mol)
[O]CC=Cc1cccc(Br)c1: [O-]CC=Cc1cccc(Br)c1 | 226.6